**Reaction thermochemistry (computed, gas phase, 298.15 K, from a machine-learned potential, ±3 kJ/mol)**

reaction: type; ΔH (kJ/mol); Gibbs energy of reaction (kJ/mol)
CC(=O)NCC=CCN + O ⇌ CC(=O)NCC(O)CCN: addition of water to the C=C bond; -65.6; -17.8